Geometry, calculated (gas phase, Å, at the energy minimum)

C[C@]1(CS)N[C@@H](C[C@@H](O)F)CS1, C7H14FNOS2

26
C7H14FNOS2
H -1.19 -0.29 -0.44
H 0.02 0.28 -3.64
H 0.20 -2.46 0.10
H 1.29 0.24 0.99
C -0.76 0.64 2.69
N -0.35 0.27 -0.28
S 1.47 -1.24 -1.55
H -1.25 1.35 2.03
C 0.98 -1.70 0.13
F 0.41 1.27 3.12
H 1.84 -2.08 0.67
H -1.86 1.14 4.18
S -1.78 -1.05 -2.75
H 0.16 -1.26 2.70
C 0.39 0.30 -1.52
H -1.31 -1.17 1.73
C 1.28 1.52 -1.61
C -0.56 0.29 -2.72
H -0.87 -2.03 -2.76
H 1.92 1.47 -2.49
H 0.67 2.42 -1.65
C -0.39 -0.64 1.99
O -1.54 0.33 3.79
H 1.93 1.58 -0.73
C 0.44 -0.40 0.74
H -1.15 1.21 -2.70

Rotational constants (GHz): 1.097, 0.385, 0.357

C[C@]1(CSCS(N)(=O)=O)CC[C@@H](/N=N/c2nnno2)NC1, C9H17N7O3S2

38
C9H17N7O3S2
N -0.57 -1.54 1.57
H -2.77 -1.95 -3.24
H -0.96 1.18 0.33
H -0.02 -0.20 -4.22
C -1.58 -2.36 1.04
S -0.62 -1.91 -2.76
H 2.95 0.62 1.13
N -2.15 -1.36 -2.70
C 0.03 0.32 2.74
H 2.29 1.89 2.13
C -0.26 1.86 0.81
O -0.54 -2.84 -3.84
O -1.41 -3.66 1.13
N -3.18 -3.20 -0.01
H -1.44 1.88 2.63
C -0.40 1.72 2.32
H 2.21 0.38 -1.16
H 2.89 2.67 -0.46
N -1.02 -0.59 2.22
N -2.63 -2.00 0.36
C 1.85 2.85 -0.19
O -0.19 -2.29 -1.44
C 1.18 1.57 0.32
H 1.33 3.25 -1.06
S 0.11 0.95 -2.16
H 0.86 -0.46 -0.38
C 2.02 1.04 1.50
H 1.35 -0.80 -3.27
N 1.37 0.04 2.33
H 1.83 3.62 0.59
C 0.32 -0.47 -3.23
H -2.48 -1.19 -1.76
H 1.44 -0.89 1.94
H -0.57 2.86 0.50
N -2.53 -4.18 0.41
H -0.10 0.21 3.82
C 1.20 0.50 -0.78
H 0.22 2.45 2.85

Rotational constants (GHz): 0.350, 0.250, 0.167

C[C@]1(CSc2ccccc2CCN)C[C@]23NCC[C@H]2CCN[C@]13C, C20H31N3S

55
C20H31N3S
C 0.94 -2.00 -2.75
H 0.96 -0.96 2.02
H 1.72 2.22 4.21
H -0.79 3.09 4.19
C 1.55 -0.10 2.32
C 1.43 -0.30 -0.58
H 2.38 -0.80 -0.38
H 3.61 1.34 -0.15
H -1.69 0.23 0.22
C -2.24 0.37 2.14
C 1.18 2.70 3.39
C -0.31 -4.05 -2.82
H -3.06 2.23 1.44
N -3.13 -0.46 -1.54
H -2.93 2.18 3.20
H -1.19 -4.62 -2.55
H -0.44 1.39 3.94
C 1.95 -2.61 -3.50
C 0.70 -4.66 -3.56
H 2.63 -4.40 -4.48
C -0.34 1.41 1.19
C -1.35 -2.12 -1.63
H -3.14 -0.17 1.85
C 1.47 1.13 -0.03
H -2.72 -1.70 -3.24
C -0.22 -2.72 -2.41
H 1.38 0.07 3.38
C 0.11 1.86 -0.22
C 1.18 1.13 1.51
H -1.57 -0.41 -2.91
H 1.69 3.09 1.48
C -1.02 2.41 2.15
N 1.79 2.31 2.12
C -0.31 2.38 3.51
H -1.99 -2.93 -1.26
H 0.63 -0.86 -0.11
H 0.24 2.94 -0.30
H 2.83 -2.04 -3.75
H -0.99 -1.59 -0.76
H 2.61 -0.32 2.19
H 2.76 2.88 -0.21
H -3.68 0.22 -2.05
C -2.21 -1.15 -2.44
H -0.99 3.42 1.74
N -1.21 0.22 1.11
S 1.16 -0.28 -2.38
H 2.76 1.82 -1.62
C 1.83 -3.94 -3.91
C -2.45 1.88 2.27
H -0.51 1.52 -1.05
H 1.35 3.78 3.50
C 2.72 1.84 -0.53
H -3.79 -1.12 -1.15
H -1.89 -0.05 3.09
H 0.60 -5.69 -3.87

Rotational constants (GHz): 0.415, 0.146, 0.123

C[C@]1(CSc2cccs2)CC[C@](/C=C/Br)(Oc2nnsn2)S1, C13H14BrN3OS4

36
C13H14BrN3OS4
C -0.03 -1.23 -2.01
C 0.68 -2.43 -2.56
H 0.91 1.90 -1.00
Br 1.43 -4.37 -4.46
H 1.35 -0.47 1.84
S -0.41 -1.40 -0.23
S 1.83 0.94 4.38
C 0.27 1.03 -1.12
C 0.49 3.07 4.82
C 0.46 -2.92 -3.77
H 1.45 -2.85 -1.93
N -2.24 -2.92 -2.01
H -1.06 0.39 2.04
H 0.81 1.66 6.47
H -0.66 1.96 1.35
H 1.86 -0.23 -1.88
C 0.95 1.95 5.45
C 0.84 3.11 3.44
C 1.56 2.01 3.05
S -4.46 -2.52 -2.84
H -0.30 -2.54 -4.45
H -0.71 1.37 -1.45
C 1.46 0.17 0.96
H 2.20 -0.31 0.31
C 0.82 0.03 -2.11
H -1.90 0.95 0.59
H 0.80 0.39 -3.14
N -3.43 -1.33 -3.17
N -3.39 -3.49 -2.03
C -0.94 0.94 1.11
S 2.25 1.72 1.48
O -1.22 -0.92 -2.78
C 0.12 0.31 0.22
H -0.08 3.84 5.32
C -2.28 -1.71 -2.65
H 0.57 3.90 2.76

Rotational constants (GHz): 0.276, 0.075, 0.064

C[C@]1(CSc2cccs2)CC[C@](/C=C\Br)(Oc2nnsn2)S1, C13H14BrN3OS4

36
C13H14BrN3OS4
H -1.72 -0.44 0.59
C -1.63 1.39 -1.70
C -1.90 -1.21 -3.06
H 2.03 -2.51 -1.27
C 0.19 0.66 4.61
C 2.26 0.63 0.18
C 0.09 1.98 4.27
C 1.15 -0.04 3.82
H 1.59 1.48 0.30
N -2.52 -2.28 -3.50
H 0.65 -1.19 1.41
O -1.68 -1.05 -1.76
H 0.07 -2.06 -0.01
C -0.77 -0.09 0.18
S 3.04 0.32 1.80
Br -4.19 0.60 -0.66
H -0.41 0.20 5.38
C -2.90 1.71 -1.48
H 3.02 -2.02 0.12
H 1.37 -1.09 3.92
C 2.54 -1.67 -0.79
H 3.07 0.95 -0.48
H -1.03 2.14 -2.19
C 1.76 0.76 2.90
C -0.93 0.11 -1.33
C 0.37 -1.08 0.37
H -0.53 0.87 0.64
C 1.55 -0.57 -0.46
H 3.31 -1.31 -1.47
H -3.31 2.66 -1.77
H -0.56 2.72 4.68
S -2.59 -2.10 -5.10
N -1.82 -0.64 -5.18
S 0.76 0.05 -2.01
N -1.49 -0.27 -3.98
S 1.18 2.39 3.01

Rotational constants (GHz): 0.276, 0.109, 0.086

C[C@]1(CSc2cncc3nscc23)Cc2nnsc2S1, C12H10N4S4

30
C12H10N4S4
C 0.77 1.74 1.14
C 1.09 -1.50 0.26
C 2.40 -1.14 0.03
N -2.32 -1.34 -3.30
C -0.90 1.13 -1.02
H 2.09 1.44 3.49
H 0.44 0.84 3.67
H 1.02 -0.23 -2.91
S -0.81 -1.54 -3.86
C 1.30 0.43 1.74
N 1.50 -2.94 -1.37
H 0.34 -1.45 2.25
C 1.42 0.62 3.25
C 0.42 -0.79 1.39
S 2.99 -2.10 -1.22
H 1.44 2.55 1.43
C -3.40 0.03 -1.58
H -0.21 1.96 1.57
H -0.59 -0.47 1.12
C -1.00 0.15 -2.05
N -3.30 0.94 -0.64
H -2.06 2.25 0.38
C -2.07 1.49 -0.39
C -0.04 -0.42 -2.88
S 3.00 0.11 1.06
N 0.64 -2.50 -0.53
S 0.67 1.85 -0.66
H -4.38 -0.40 -1.77
C -2.28 -0.41 -2.33
H 1.80 -0.29 3.72

Rotational constants (GHz): 0.382, 0.249, 0.179